# Computed conformers (gas phase, atoms numbered as in the SMILES, hydrogens last, ±0.4 kJ/mol)

## C#CC/C(O)=C\C(C)=O

conformer: shape | energy above the lowest (kJ/mol)
- 1: C2-C3-C4-O5 1°; C3-C4-O5-H13 0°; C4-C6-C7-C8 179° | 0.00
- 2: C2-C3-C4-O5 66°; C3-C4-O5-H13 -178°; C4-C6-C7-C8 179° | 12.55
- 3: C2-C3-C4-O5 -89°; C3-C4-O5-H13 176°; C4-C6-C7-C8 -2° | 21.50

## C#CCCC(=O)/C=C(\C)O

- 1: C2-C3-C4-C5 180°; C3-C4-C5-O6 2°; C4-C5-C7-C8 180°; C7-C8-O10-H20 -1° | 0.00
- 2: C2-C3-C4-C5 180°; C3-C4-C5-O6 -1°; C4-C5-C7-C8 179°; C7-C8-O10-H20 -180° | 3.12
- 3: C2-C3-C4-C5 72°; C3-C4-C5-O6 21°; C4-C5-C7-C8 -173°; C7-C8-O10-H20 2° | 4.71
- 4: C2-C3-C4-C5 72°; C3-C4-C5-O6 22°; C4-C5-C7-C8 -173°; C7-C8-O10-H20 2° | 4.74

## C#CCCC(=O)/C=C(\O)C=O

- 1: C2-C3-C4-C5 -180°; C3-C4-C5-O6 0°; C4-C5-C7-C8 -180°; C7-C8-O9-H18 0°; C7-C8-C10-O11 0°; hydrogen bond O9-H···O6 1.70 Å | 0.00
- 2: C2-C3-C4-C5 70°; C3-C4-C5-O6 21°; C4-C5-C7-C8 -179°; C7-C8-O9-H18 0°; C7-C8-C10-O11 0°; hydrogen bond O9-H···O6 1.69 Å | 2.46
- 3: C2-C3-C4-C5 65°; C3-C4-C5-O6 51°; C4-C5-C7-C8 179°; C7-C8-O9-H18 0°; C7-C8-C10-O11 0°; hydrogen bond O9-H···O6 1.68 Å | 3.54
- 4: C2-C3-C4-C5 58°; C3-C4-C5-O6 -120°; C4-C5-C7-C8 -178°; C7-C8-O9-H18 -1°; C7-C8-C10-O11 1°; hydrogen bond O9-H···O6 1.69 Å | 6.05

## C#CCCC(=O)/C=C(/O)CC(=O)O

- 1: C2-C3-C4-C5 72°; C3-C4-C5-O6 20°; C4-C5-C7-C8 -179°; C7-C8-O9-H20 179°; C7-C8-C10-C11 179°; hydrogen bond O9-H···O12 1.72 Å | 0.00
- 2: C2-C3-C4-C5 71°; C3-C4-C5-O6 20°; C4-C5-C7-C8 175°; C7-C8-O9-H20 174°; C7-C8-C10-C11 -167°; hydrogen bond O9-H···O12 1.73 Å | 0.03
- 3: C2-C3-C4-C5 -180°; C3-C4-C5-O6 0°; C4-C5-C7-C8 162°; C7-C8-O9-H20 -173°; C7-C8-C10-C11 96°; hydrogen bond O13-H···O6 1.76 Å | 0.22
- 4: C2-C3-C4-C5 69°; C3-C4-C5-O6 18°; C4-C5-C7-C8 -161°; C7-C8-O9-H20 172°; C7-C8-C10-C11 -96°; hydrogen bond O13-H···O6 1.77 Å | 2.30
- 5: C2-C3-C4-C5 -67°; C3-C4-C5-O6 -74°; C4-C5-C7-C8 163°; C7-C8-O9-H20 -6°; C7-C8-C10-C11 92°; hydrogen bond O13-H···O6 1.72 Å | 7.05

## C#CCCC(=O)/C=C(\O)CO

- 1: C2-C3-C4-C5 180°; C3-C4-C5-O6 1°; C4-C5-C7-C8 -179°; C7-C8-O9-H18 0°; C7-C8-C10-O11 132°; hydrogen bond O9-H···O6 1.66 Å | 0.00
- 2: C2-C3-C4-C5 -68°; C3-C4-C5-O6 -28°; C4-C5-C7-C8 179°; C7-C8-O9-H18 0°; C7-C8-C10-O11 133°; hydrogen bond O9-H···O6 1.64 Å | 2.57
- 3: C2-C3-C4-C5 69°; C3-C4-C5-O6 28°; C4-C5-C7-C8 -177°; C7-C8-O9-H18 -1°; C7-C8-C10-O11 132°; hydrogen bond O9-H···O6 1.64 Å | 2.79
- 4: C2-C3-C4-C5 68°; C3-C4-C5-O6 41°; C4-C5-C7-C8 -179°; C7-C8-O9-H18 -1°; C7-C8-C10-O11 132°; hydrogen bond O9-H···O6 1.64 Å | 3.05
- 5: C2-C3-C4-C5 70°; C3-C4-C5-O6 25°; C4-C5-C7-C8 -178°; C7-C8-O9-H18 0°; C7-C8-C10-O11 -2°; hydrogen bond O9-H···O6 1.65 Å | 3.92

## C#CCCC(=O)/C=C(\O)OC

- 1: C2-C3-C4-C5 180°; C3-C4-C5-O6 2°; C4-C5-C7-C8 -180°; C7-C8-O9-H18 0°; C7-C8-O10-C11 180°; hydrogen bond O9-H···O6 1.47 Å | 0.00
- 2: C2-C3-C4-C5 -180°; C3-C4-C5-O6 1°; C4-C5-C7-C8 -179°; C7-C8-O9-H18 0°; C7-C8-O10-C11 0°; hydrogen bond O9-H···O6 1.58 Å | 4.29